Computed electron affinities of radicals (isolated molecules, 298.15 K, machine-learned potential, ±2 kJ/mol)

radical: anion; electron affinity (kJ/mol)
- [C]#CC(O)C=Cc1ccccc1: [C-]#CC(O)C=Cc1ccccc1; 331
- C#CC([O])C=Cc1ccccc1: C#CC([O-])C=Cc1ccccc1; 250